**Calculated conformers (isolated molecules, atoms numbered as in the SMILES, hydrogens last, from a machine-learned potential, ±0.1 kcal/mol)**

CNC(=O)[C@@H](F)CC(C)=O:

conformer: shape, relative energy (kcal/mol)
- 1: C1-N2-C3-O4 10°; N2-C3-C5-F6 7°; C3-C5-C7-C8 -58°; C5-C7-C8-C9 -178°, 0.00
- 2: C1-N2-C3-O4 -2°; N2-C3-C5-F6 5°; C3-C5-C7-C8 164°; C5-C7-C8-C9 166°, 0.09
- 3: C1-N2-C3-O4 0°; N2-C3-C5-F6 6°; C3-C5-C7-C8 164°; C5-C7-C8-C9 162°, 0.09
- 4: C1-N2-C3-O4 -1°; N2-C3-C5-F6 16°; C3-C5-C7-C8 76°; C5-C7-C8-C9 -130°, 0.24
- 5: C1-N2-C3-O4 1°; N2-C3-C5-F6 -4°; C3-C5-C7-C8 65°; C5-C7-C8-C9 46°, 1.78

CNC(=O)CCC1CC1:

- 1: C1-N2-C3-O4 4°; N2-C3-C5-C6 125°; C3-C5-C6-C7 -67°; C5-C6-C7-C8 154°, 0.00
- 2: C1-N2-C3-O4 -4°; N2-C3-C5-C6 -126°; C3-C5-C6-C7 68°; C5-C6-C7-C8 -153°, 0.07
- 3: C1-N2-C3-O4 -2°; N2-C3-C5-C6 136°; C3-C5-C6-C7 -65°; C5-C6-C7-C8 -80°, 0.35
- 4: C1-N2-C3-O4 2°; N2-C3-C5-C6 141°; C3-C5-C6-C7 -65°; C5-C6-C7-C8 -152°, 0.36
- 5: C1-N2-C3-O4 -1°; N2-C3-C5-C6 -142°; C3-C5-C6-C7 -173°; C5-C6-C7-C8 83°, 0.85

COC(=O)C[C@@H](C(=O)O)C(=O)NCCO:

- 1: C1-O2-C3-O4 -1°; O2-C3-C5-C6 170°; C3-C5-C6-C7 78°; C5-C6-C7-O8 110°; C6-C7-O9-H22 4°; hydrogen bond O9-H···O4 1.75 Å; hydrogen bond N12-H···O8 1.84 Å; hydrogen bond O15-H···O11 1.87 Å, 0.00
- 2: C1-O2-C3-O4 0°; O2-C3-C5-C6 180°; C3-C5-C6-C7 -50°; C5-C6-C7-O8 142°; C6-C7-O9-H22 -178°; hydrogen bond N12-H···O4 2.07 Å; hydrogen bond O15-H···O11 1.88 Å, 1.89
- 3: C1-O2-C3-O4 2°; O2-C3-C5-C6 158°; C3-C5-C6-C7 171°; C5-C6-C7-O8 19°; C6-C7-O9-H22 -177°, 2.18
- 4: C1-O2-C3-O4 5°; O2-C3-C5-C6 32°; C3-C5-C6-C7 59°; C5-C6-C7-O8 -8°; C6-C7-O9-H22 -12°; hydrogen bond O9-H···O11 1.76 Å, 2.56
- 5: C1-O2-C3-O4 -1°; O2-C3-C5-C6 177°; C3-C5-C6-C7 -68°; C5-C6-C7-O8 -8°; C6-C7-O9-H22 177°, 3.21

COC(=O)CNC(=O)[C@@H](CC(C)(C)C)C1CC1:

- 1: C1-O2-C3-O4 0°; O2-C3-C5-N6 -179°; C3-C5-N6-C7 -171°; C5-N6-C7-O8 -3°; N6-C7-C9-C10 139°, 0.00
- 2: C1-O2-C3-O4 3°; O2-C3-C5-N6 13°; C3-C5-N6-C7 88°; C5-N6-C7-O8 4°; N6-C7-C9-C10 143°, 2.15
- 3: C1-O2-C3-O4 2°; O2-C3-C5-N6 6°; C3-C5-N6-C7 100°; C5-N6-C7-O8 6°; N6-C7-C9-C10 143°, 2.21
- 4: C1-O2-C3-O4 1°; O2-C3-C5-N6 -179°; C3-C5-N6-C7 -160°; C5-N6-C7-O8 -6°; N6-C7-C9-C10 122°, 2.64
- 5: C1-O2-C3-O4 -1°; O2-C3-C5-N6 -180°; C3-C5-N6-C7 156°; C5-N6-C7-O8 8°; N6-C7-C9-C10 102°, 2.85

COC(=O)CNC(=O)[C@@H](CC(F)(F)F)SC:

- 1: C1-O2-C3-O4 1°; O2-C3-C5-N6 173°; C3-C5-N6-C7 -74°; C5-N6-C7-O8 -10°; N6-C7-C9-C10 -169°, 0.00
- 2: C1-O2-C3-O4 0°; O2-C3-C5-N6 172°; C3-C5-N6-C7 -72°; C5-N6-C7-O8 -9°; N6-C7-C9-C10 163°, 0.26
- 3: C1-O2-C3-O4 0°; O2-C3-C5-N6 -179°; C3-C5-N6-C7 -169°; C5-N6-C7-O8 -1°; N6-C7-C9-C10 -160°, 1.14
- 4: C1-O2-C3-O4 -1°; O2-C3-C5-N6 -171°; C3-C5-N6-C7 71°; C5-N6-C7-O8 14°; N6-C7-C9-C10 -160°, 1.81
- 5: C1-O2-C3-O4 0°; O2-C3-C5-N6 -179°; C3-C5-N6-C7 -178°; C5-N6-C7-O8 0°; N6-C7-C9-C10 -158°, 2.09

COC(=O)CNC(=O)[C@@H](CO)C(F)(F)F:

- 1: C1-O2-C3-O4 -1°; O2-C3-C5-N6 -168°; C3-C5-N6-C7 67°; C5-N6-C7-O8 16°; N6-C7-C9-C10 87°; hydrogen bond O11-H···O4 1.93 Å, 0.00
- 2: C1-O2-C3-O4 0°; O2-C3-C5-N6 -178°; C3-C5-N6-C7 178°; C5-N6-C7-O8 -3°; N6-C7-C9-C10 166°; hydrogen bond O11-H···O8 2.06 Å, 1.23
- 3: C1-O2-C3-O4 0°; O2-C3-C5-N6 -173°; C3-C5-N6-C7 78°; C5-N6-C7-O8 9°; N6-C7-C9-C10 -171°; hydrogen bond O11-H···O8 2.04 Å, 1.74
- 4: C1-O2-C3-O4 0°; O2-C3-C5-N6 3°; C3-C5-N6-C7 179°; C5-N6-C7-O8 -2°; N6-C7-C9-C10 176°; hydrogen bond O11-H···O8 2.08 Å, 2.85
- 5: C1-O2-C3-O4 -1°; O2-C3-C5-N6 -169°; C3-C5-N6-C7 75°; C5-N6-C7-O8 9°; N6-C7-C9-C10 -24°; hydrogen bond N6-H···O11 1.98 Å, 3.74